## Calculated conformers (isolated molecules, atoms numbered as in the SMILES, hydrogens last, machine-learned potential, ±0.4 kJ/mol)

### N#C[C@H]1C[C@H]2CCS[C@H]2[C@@H]1C(=O)N[C@@H]1CCCO1

conformer	shape	relative energy (kJ/mol)
1	C9-C10-C11-O12 -43°; C10-C11-N13-C14 175°; C11-N13-C14-C15 -72°	0.0
2	C9-C10-C11-O12 -87°; C10-C11-N13-C14 -170°; C11-N13-C14-C15 -79°	0.9
3	C9-C10-C11-O12 -45°; C10-C11-N13-C14 176°; C11-N13-C14-C15 -70°	4.7
4	C9-C10-C11-O12 -96°; C10-C11-N13-C14 -169°; C11-N13-C14-C15 -80°	5.8

### N#C[C@H]1C[C@H]2CCS[C@@H]2[C@H]1C(=O)N[C@@H]1CCCO1

conformer	shape	relative energy (kJ/mol)
1	C9-C10-C11-O12 179°; C10-C11-N13-C14 178°; C11-N13-C14-C15 -72°	0.0
2	C9-C10-C11-O12 179°; C10-C11-N13-C14 180°; C11-N13-C14-C15 -64°	4.1
3	C9-C10-C11-O12 177°; C10-C11-N13-C14 -179°; C11-N13-C14-C15 -66°	4.1
4	C9-C10-C11-O12 32°; C10-C11-N13-C14 -166°; C11-N13-C14-C15 -79°	6.2